**Electron affinities of radicals, computed (gas phase, 298.15 K, machine-learned potential, ±3 kJ/mol)**

{"radical": "[NH]C(Cc1ccccc1)Cc1ccccc1", "anion": "[NH-]C(Cc1ccccc1)Cc1ccccc1", "electron_affinity_kj_per_mol": 120.3}